# Enthalpies of homolysis, calculated (isolated molecules, 298.15 K, machine-learned potential, ±2 kJ/mol)

## CS(=O)(=O)CC(=O)Nc1cccc(Br)c1

| bond | radicals formed | enthalpy of homolysis (kJ/mol) |
| --- | --- | --- |
| C-S | C[S](=O)=O + [CH2]C(=O)Nc1cccc(Br)c1 | 288 |
| C-S | methyl radical, [CH3] + O=C(C[S](=O)=O)Nc1cccc(Br)c1 | 313 |
| C-Br | CS(=O)(=O)CC(=O)Nc1c[c]ccc1 + bromine atom, [Br] | 342 |
| C-N | CS(=O)(=O)C[C]=O + [NH]c1cccc(Br)c1 | 372 |
| C-C | [CH2]S(C)(=O)=O + O=[C]Nc1cccc(Br)c1 | 382 |
| N-H | CS(=O)(=O)CC(=O)[N]c1cccc(Br)c1 + hydrogen atom, [H] | 412 |
| C-H | CS(=O)(=O)[CH]C(=O)Nc1cccc(Br)c1 + hydrogen atom, [H] | 416 |
| C-H | [CH2]S(=O)(=O)CC(=O)Nc1cccc(Br)c1 + hydrogen atom, [H] | 440 |
| C-H | CS(=O)(=O)CC(=O)Nc1c[c]cc(Br)c1 + hydrogen atom, [H] | 472 |
| C-N | CS(=O)(=O)CC([NH])=O + Brc1c[c]ccc1 | 473 |
| C-H | CS(=O)(=O)CC(=O)Nc1[c]ccc(Br)c1 + hydrogen atom, [H] | 477 |
| C-H | CS(=O)(=O)CC(=O)Nc1[c]c(Br)ccc1 + hydrogen atom, [H] | 479 |
| C-H | CS(=O)(=O)CC(=O)Nc1cc[c]c(Br)c1 + hydrogen atom, [H] | 481 |

## c1cnc2n[nH]cc2c1

| bond | radicals formed | enthalpy of homolysis (kJ/mol) |
| --- | --- | --- |
| N-H | C1=c2cccnc2=N[N]1 + hydrogen atom, [H] | 408 |
| C-H | [c]1ccc2c[nH]nc2n1 + hydrogen atom, [H] | 444 |
| C-H | [c]1ccnc2n[nH]cc12 + hydrogen atom, [H] | 467 |
| C-H | [c]1cnc2n[nH]cc2c1 + hydrogen atom, [H] | 476 |
| C-H | [c]1[nH]nc2ncccc12 + hydrogen atom, [H] | 498 |